Reaction enthalpies from bond strengths (computed, gas phase, 298.15 K, bond dissociation enthalpies in kcal/mol, machine-learned potential, ±0.5 kcal/mol)

CC(=O)OC(CF)=NO + hydrogen, [H][H] -> O=COC(CF)=NO + methane, C
Broken: C-C in CC(=O)OC(CF)=NO 97.0, H-H in hydrogen, [H][H] 104.1
Formed: C-H in O=COC(CF)=NO 100.7, C-H in methane, C 104.7
ΔH = 201.1 - 205.4 = -4.3 kcal/mol